Distorted molecules: calculated positions (Å) and forces (kcal/mol/Å, ±0.2); atoms in the order of the SMILES, hydrogens last

**C#CC/C=C\C(=C)S**

Energy above the relaxed shape: 17.8 kcal/mol

atom x y z Fx Fy Fz
C1 1.888 2.506 0.908 36.3 19.7 3.2
C2 0.879 1.892 0.947 -81.5 -41.5 -21.6
C3 -0.440 1.170 0.753 19.2 33.2 84.7
C4 -0.809 0.827 -0.600 -12.2 -1.8 -12.3
C5 -0.768 -0.382 -1.141 2.0 -16.5 -41.7
C6 -0.194 -1.574 -0.558 33.0 -25.0 33.6
C7 0.996 -1.678 0.088 25.4 61.2 0.4
S8 -1.051 -3.103 -0.655 -55.2 19.8 -8.7
H9 2.790 3.021 0.947 18.0 10.6 0.6
H10 -1.216 1.795 1.318 18.3 -13.4 -27.3
H11 -0.377 0.291 1.384 2.0 -9.6 -1.3
H12 -1.283 1.597 -1.142 -6.5 17.7 -18.3
H13 -1.124 -0.550 -2.184 0.7 9.1 21.0
H14 1.324 -2.614 0.599 -5.2 24.7 -14.1
H15 1.655 -0.667 0.112 -30.4 -63.7 2.1
H16 -2.341 -2.485 -0.651 36.1 -24.4 -0.2

**NC(=O)CC(=O)/C=C(/O)c1ccc(N)cc1**

Energy above the relaxed shape: 13.3 kcal/mol

atom x y z Fx Fy Fz
N1 0.002 -2.700 -2.509 -37.6 -52.0 -8.6
C2 0.149 -1.470 -2.162 176.4 96.9 6.0
O3 1.380 -0.938 -2.160 -105.8 -42.8 1.1
C4 -0.963 -0.582 -1.811 -30.2 0.1 2.6
C5 -2.026 -1.284 -0.978 -8.3 4.1 4.2
O6 -2.508 -2.332 -1.394 2.0 -1.0 -1.3
C7 -2.571 -0.681 0.235 0.1 -1.0 -1.5
C8 -1.973 0.184 1.081 1.3 1.3 1.2
O9 -2.747 0.719 2.062 -0.6 -0.4 -0.7
C10 -0.561 0.584 1.097 0.7 -0.9 -0.1
C11 -0.205 1.928 1.256 -0.2 0.4 0.1
C12 1.124 2.313 1.252 0.7 -0.2 -0.2
C13 2.138 1.361 1.094 -0.2 -0.3 0.0
N14 3.473 1.737 1.120 -0.8 1.0 0.2
C15 1.785 0.015 0.966 0.3 -0.2 0.3
C16 0.457 -0.365 0.969 -0.7 0.4 0.0
H17 0.777 -3.298 -2.724 2.9 6.8 1.3
H18 -0.931 -3.063 -2.396 -2.1 -9.9 -3.3
H19 -1.463 -0.344 -2.754 -3.1 2.3 0.6
H20 -0.610 0.342 -1.369 5.2 -4.0 -1.5
H21 -3.573 -1.005 0.481 -0.3 -0.2 0.1
H22 -2.171 1.128 2.714 0.3 0.0 0.1
H23 -0.976 2.682 1.340 -0.2 0.3 0.1
H24 1.386 3.358 1.353 -0.2 0.1 0.0
H25 3.648 2.698 0.881 0.0 -0.5 0.0
H26 4.096 1.109 0.641 0.2 -0.4 -0.3
H27 2.557 -0.731 0.842 -0.1 0.0 -0.3
H28 0.198 -1.410 0.869 0.2 0.1 -0.1